Vibrations, computed (gas phase, harmonic)

CC[C@H]1C[C@@H](C(C)(C)C)C(=O)O1, C10H18O2

Harmonic vibrations (cm^-1): 51, 82, 99, 117, 173, 203, 229, 236, 262, 270, 276, 301, 320, 371, 401, 413, 456, 488, 543, 588, 635, 698, 784, 799, 836, 895, 952, 953, 964, 968, 984, 997, 1033, 1042, 1063, 1076, 1115, 1149, 1154, 1191, 1219, 1226, 1266, 1284, 1301, 1305, 1322, 1344, 1369, 1385, 1401, 1404, 1420, 1428, 1433, 1482, 1485, 1492, 1499, 1500, 1507, 1514, 1516, 1517, 1530, 1836, 3004, 3017, 3024, 3028, 3034, 3035, 3043, 3054, 3079, 3095, 3100, 3103, 3109, 3117, 3124, 3126, 3134, 3142
Zero-point energy: 168.0 kcal/mol
Entropy at 298.15 K (vibrations below 60 cm^-1 counted as 60): 466.0 J/(mol K)
Rotational constants (GHz): 1.786, 0.567, 0.489

CC[C@H]1C[C@H](C(C)=O)C(=O)O1, C8H12O3

Harmonic vibrations (cm^-1): 53, 66, 110, 114, 145, 154, 196, 233, 285, 320, 405, 451, 493, 528, 580, 638, 689, 699, 792, 817, 850, 924, 966, 981, 993, 1015, 1059, 1082, 1096, 1141, 1165, 1196, 1204, 1233, 1255, 1306, 1310, 1339, 1362, 1392, 1402, 1421, 1431, 1476, 1481, 1484, 1486, 1508, 1517, 1776, 1829, 3034, 3044, 3046, 3056, 3068, 3082, 3102, 3118, 3120, 3134, 3141, 3169
Zero-point energy: 120.9 kcal/mol
Entropy at 298.15 K (vibrations below 60 cm^-1 counted as 60): 439.3 J/(mol K)
Rotational constants (GHz): 2.042, 0.735, 0.618

CC[C@H]1C[C@@H](C(C)C)C(=O)O1, C9H16O2

Harmonic vibrations (cm^-1): 62, 64, 84, 118, 166, 213, 225, 244, 258, 277, 309, 363, 403, 448, 490, 559, 585, 652, 724, 797, 814, 862, 900, 934, 960, 975, 986, 1001, 1038, 1057, 1067, 1100, 1153, 1162, 1193, 1210, 1219, 1233, 1271, 1300, 1313, 1338, 1351, 1374, 1385, 1392, 1409, 1419, 1422, 1428, 1493, 1497, 1501, 1506, 1511, 1516, 1517, 1518, 1840, 3016, 3020, 3027, 3036, 3039, 3049, 3051, 3058, 3092, 3099, 3108, 3113, 3115, 3121, 3125, 3128
Zero-point energy: 150.7 kcal/mol
Entropy at 298.15 K (vibrations below 60 cm^-1 counted as 60): 449.0 J/(mol K)
Rotational constants (GHz): 1.612, 0.745, 0.588